**Conformers, calculated (gas phase, atoms numbered as in the SMILES, hydrogens last, ±0.1 kcal/mol)**

**C(=C/C=C/C1CC1)/C=C/c1ccco1**

conformer  shape                                                                      relative energy (kcal/mol)
1          C1-C2-C3-C4 -180°; C3-C4-C5-C6 91°; C2-C1-C8-C9 180°; C8-C9-C10-C11 179°   0.00
2          C1-C2-C3-C4 -180°; C3-C4-C5-C6 89°; C2-C1-C8-C9 -180°; C8-C9-C10-C11 -2°   1.27
3          C1-C2-C3-C4 -39°; C3-C4-C5-C6 145°; C2-C1-C8-C9 173°; C8-C9-C10-C11 -180°  1.77
4          C1-C2-C3-C4 -40°; C3-C4-C5-C6 91°; C2-C1-C8-C9 174°; C8-C9-C10-C11 180°    3.47
5          C1-C2-C3-C4 -38°; C3-C4-C5-C6 20°; C2-C1-C8-C9 174°; C8-C9-C10-C11 -180°   3.74

**FC(F)(F)OC1[C@@H](Cl)[C@@H]1Cl**

conformer  shape                                 relative energy (kcal/mol)
1          F1-C2-O5-C6 -179°; C2-O5-C6-C7 -157°  0.00
2          F1-C2-O5-C6 -56°; C2-O5-C6-C7 167°    0.09

**CNc1c(O)cc(SC)cc1S**

conformer  shape                                                                         relative energy (kcal/mol)
1          C1-N2-C3-C4 -99°; C3-C4-O5-H17 -6°; C6-C7-S8-C9 1°; C10-C11-S12-H23 -11°      0.00
2          C1-N2-C3-C4 95°; C3-C4-O5-H17 8°; C6-C7-S8-C9 112°; C10-C11-S12-H23 10°       1.31
3          C1-N2-C3-C4 88°; C3-C4-O5-H17 11°; C6-C7-S8-C9 -68°; C10-C11-S12-H23 -123°    1.66
4          C1-N2-C3-C4 101°; C3-C4-O5-H17 177°; C6-C7-S8-C9 -104°; C10-C11-S12-H23 162°  2.87

**CC(=O)N[C@@H](C)O[C@@H]1[C@H](CSc2cnccn2)CC[C@@H]1Cl**

conformer  shape                                                                                        relative energy (kcal/mol)
1          C1-C2-N4-C5 178°; C2-N4-C5-C6 143°; N4-C5-O7-C8 70°; C5-O7-C8-C9 -177°; C8-C9-C10-S11 178°   0.00
2          C1-C2-N4-C5 -179°; C2-N4-C5-C6 141°; N4-C5-O7-C8 70°; C5-O7-C8-C9 -177°; C8-C9-C10-S11 175°  0.09
3          C1-C2-N4-C5 177°; C2-N4-C5-C6 161°; N4-C5-O7-C8 98°; C5-O7-C8-C9 -140°; C8-C9-C10-S11 178°   0.22
4          C1-C2-N4-C5 170°; C2-N4-C5-C6 166°; N4-C5-O7-C8 103°; C5-O7-C8-C9 -142°; C8-C9-C10-S11 -72°  0.42
5          C1-C2-N4-C5 176°; C2-N4-C5-C6 162°; N4-C5-O7-C8 101°; C5-O7-C8-C9 -140°; C8-C9-C10-S11 -73°  0.65